Bond dissociation enthalpies, computed (gas phase, 298.15 K, from a machine-learned potential, ±2 kJ/mol)

[N-]=[N+]=CCOC(F)(F)F:

bond,radicals formed,bond dissociation enthalpy (kJ/mol)
C-F,[N-]=[N+]=CCO[C](F)F + [F] (fluorine atom),535.4
C-O,[N-]=[N+]=CC[O] + F[C](F)F,435.6
C-H,[N-]=[N+]=[C]COC(F)(F)F + [H] (hydrogen atom),410.2
C-C,[CH]=[N+]=[N-] + [CH2]OC(F)(F)F,364.8
C-O,[CH2]C=[N+]=[N-] + [O]C(F)(F)F,337.6
C-H,[N-]=[N+]=C[CH]OC(F)(F)F + [H] (hydrogen atom),328.5

[N-]=[N+]=CC[N+](=O)[O-]:

bond,radicals formed,bond dissociation enthalpy (kJ/mol)
C-H,[N-]=[N+]=[C]C[N+](=O)[O-] + [H] (hydrogen atom),414.7
C-C,[CH]=[N+]=[N-] + [CH2][N+](=O)[O-],361.3
C-H,[N-]=[N+]=C[CH][N+](=O)[O-] + [H] (hydrogen atom),332.1
C-N,[CH2]C=[N+]=[N-] + O=[N+][O-],179.5

[N-]=[N+]=CCc1cccs1:

bond,radicals formed,bond dissociation enthalpy (kJ/mol)
C-H,[N-]=[N+]=CCc1cc[c]s1 + [H] (hydrogen atom),491.9
C-H,[N-]=[N+]=CCc1[c]ccs1 + [H] (hydrogen atom),483.2
C-H,[N-]=[N+]=CCc1c[c]cs1 + [H] (hydrogen atom),482.1
C-H,[N-]=[N+]=[C]Cc1cccs1 + [H] (hydrogen atom),401.1
C-C,[CH2]C=[N+]=[N-] + [c]1cccs1,372.2
C-H,[N-]=[N+]=C[CH]c1cccs1 + [H] (hydrogen atom),302.1
C-C,[CH]=[N+]=[N-] + [CH2]c1cccs1,295.5